# Bond strengths, calculated (gas phase, 298.15 K, machine-learned potential, ±0.5 kcal/mol)

## COc1ncnc(O)n1

| bond | radicals formed | bond dissociation enthalpy (kcal/mol) |
| --- | --- | --- |
| C-O | COc1n[c]ncn1 + [OH] | 119.5 |
| O-H | COc1ncnc([O])n1 + [H] | 111.9 |
| C-O | C[O] + Oc1n[c]ncn1 | 110.0 |
| C-H | COc1n[c]nc(O)n1 + [H] | 108.4 |
| C-H | [CH2]Oc1ncnc(O)n1 + [H] | 99.7 |
| C-O | [CH3] + [O]c1ncnc(O)n1 | 90.1 |

## C1CNCCNC1

| bond | radicals formed | bond dissociation enthalpy (kcal/mol) |
| --- | --- | --- |
| C-H | [CH]1CNCCNC1 + [H] | 95.4 |
| N-H | C1C[N]CCNC1 + [H] | 93.1 |
| C-H | [CH]1CCNCCN1 + [H] | 89.1 |
| C-H | [CH]1CNCCCN1 + [H] | 88.4 |

## O=P(O)(O)OCC(O)O

| bond | radicals formed | bond dissociation enthalpy (kcal/mol) |
| --- | --- | --- |
| O-P | O=[P](O)OCC(O)O + [OH] | 126.2 |
| O-H | [O]P(=O)(O)OCC(O)O + [H] | 118.3 |
| O-P | O=[P](O)O + [O]CC(O)O | 116.9 |
| O-H | [O]C(O)COP(=O)(O)O + [H] | 108.4 |
| C-H | O=P(O)(O)O[CH]C(O)O + [H] | 98.4 |
| C-O | [O]P(=O)(O)O + [CH2]C(O)O | 98.3 |
| C-O | O=P(O)(O)OC[CH]O + [OH] | 97.7 |
| C-C | [CH2]OP(=O)(O)O + O[CH]O | 96.0 |
| C-H | O=P(O)(O)OC[C](O)O + [H] | 95.7 |

## CC(C)(C#N)CC#N

| bond | radicals formed | bond dissociation enthalpy (kcal/mol) |
| --- | --- | --- |
| C-C | [CH2]C(C)(C)C#N + [C]#N | 121.1 |
| C-C | C[C](C)CC#N + [C]#N | 116.6 |
| C-H | [CH2]C(C)(C#N)CC#N + [H] | 104.2 |
| C-H | CC(C)(C#N)[CH]C#N + [H] | 95.1 |
| C-C | [CH3] + C[C](C#N)CC#N | 82.4 |
| C-C | C[C](C)C#N + [CH2]C#N | 71.6 |

## c1coc(C2CO2)c1

| bond | radicals formed | bond dissociation enthalpy (kcal/mol) |
| --- | --- | --- |
| C-H | [c]1ccoc1C1CO1 + [H] | 120.2 |
| C-H | [c]1coc(C2CO2)c1 + [H] | 119.9 |
| C-H | [c]1ccc(C2CO2)o1 + [H] | 119.5 |
| C-C | [c]1ccco1 + [CH]1CO1 | 116.6 |
| C-H | [CH]1OC1c1ccco1 + [H] | 103.4 |
| C-H | c1coc([C]2CO2)c1 + [H] | 97.0 |

## NC1COC(C(=O)O)C1

| bond | radicals formed | bond dissociation enthalpy (kcal/mol) |
| --- | --- | --- |
| O-H | NC1COC(C([O])=O)C1 + [H] | 111.3 |
| C-O | NC1COC([C]=O)C1 + [OH] | 110.5 |
| N-H | [NH]C1COC(C(=O)O)C1 + [H] | 101.9 |
| C-H | NC1[CH]C(C(=O)O)OC1 + [H] | 100.9 |
| C-H | NC1[CH]OC(C(=O)O)C1 + [H] | 94.8 |
| C-H | N[C]1COC(C(=O)O)C1 + [H] | 93.4 |
| C-C | NC1C[CH]OC1 + O=[C]O | 87.7 |
| C-N | [NH2] + O=C(O)C1C[CH]CO1 | 86.9 |
| C-H | NC1CO[C](C(=O)O)C1 + [H] | 85.5 |

## C=CN1CCOCC1

| bond | radicals formed | bond dissociation enthalpy (kcal/mol) |
| --- | --- | --- |
| C-H | [CH]=CN1CCOCC1 + [H] | 112.4 |
| C-H | C=[C]N1CCOCC1 + [H] | 107.5 |
| C-H | C=CN1C[CH]OCC1 + [H] | 97.1 |
| C-N | [CH]=C + C1COCC[N]1 | 96.4 |
| C-H | C=CN1[CH]COCC1 + [H] | 92.2 |

## NC(=O)CNCS

| bond | radicals formed | bond dissociation enthalpy (kcal/mol) |
| --- | --- | --- |
| N-H | [NH]C(=O)CNCS + [H] | 114.3 |
| C-N | [NH2] + O=[C]CNCS | 100.6 |
| N-H | NC(=O)C[N]CS + [H] | 95.3 |
| C-H | NC(=O)CN[CH]S + [H] | 91.6 |
| S-H | NC(=O)CNC[S] + [H] | 87.2 |
| C-H | NC(=O)[CH]NCS + [H] | 87.1 |
| C-N | [CH2]C(N)=O + [NH]CS | 81.7 |
| C-C | N[C]=O + [CH2]NCS | 81.0 |
| C-N | [NH]CC(N)=O + [CH2]S | 77.5 |
| C-S | [CH2]NCC(N)=O + [SH] | 69.4 |